# Bond lengths and angles of C#C[C@@H]1CN[C@H]2CCCCCC[C@H]12, computed (gas phase, atoms numbered as in the SMILES, hydrogens last)

bond,length (Å)
C1#C2,1.206
C2-C3,1.457
C3-C4,1.540
C4-N5,1.455
N5-C6,1.470
C6-C7,1.520
C7-C8,1.530
C8-C9,1.537
C9-C10,1.537
C10-C11,1.527
C11-C12,1.526
C12-C13,1.526
C13-C3,1.558
C13-C6,1.557
C1-H14,1.061
C3-H15,1.093
C4-H16,1.088
C4-H17,1.092
N5-H18,1.015
C6-H19,1.095
C7-H20,1.097
C7-H21,1.092
C8-H22,1.093
C8-H23,1.091
C9-H24,1.091
C9-H25,1.091
C10-H26,1.093
C10-H27,1.093
C11-H28,1.092
C11-H29,1.092
C12-H30,1.092
C12-H31,1.094
C13-H32,1.089

angle,value (degrees)
C1-C2-C3,178.3
C2-C3-C4,113.9
C2-C3-C13,116.1
C4-C3-C13,103.0
C3-C4-N5,105.1
C4-N5-C6,104.5
N5-C6-C7,110.2
N5-C6-C13,107.6
C7-C6-C13,115.3
C6-C7-C8,117.2
C7-C8-C9,115.5
C8-C9-C10,115.9
C9-C10-C11,117.8
C10-C11-C12,117.2